Isomers (calculated, gas phase, 298.15 K)

**C10H20O (±0.9 kJ/mol)**

| isomer | relative enthalpy (kJ/mol) |
| --- | --- |
| CC(C)/C=C/[C@@H](O)C(C)(C)C | 0.0 |
| CC(C)/C=C\[C@@H](O)C(C)(C)C | 5.9 |

**C10H11ClO (±2 kJ/mol)**

| isomer | relative enthalpy (kJ/mol) |
| --- | --- |
| O=CC[C@@H](Cl)Cc1ccccc1 | 0.0 |
| C[C@@H](CC=O)c1ccc(Cl)cc1 | 3.3 |
| O=CC[C@@H](CCl)c1ccccc1 | 5.9 |
| C=CCOCc1ccc(Cl)cc1 | 100.1 |

**C6H9FO2 (±0.8 kJ/mol)**

| isomer | relative enthalpy (kJ/mol) |
| --- | --- |
| O=C(/C=C/CCO)CF | 0.0 |
| O=C(/C=C\CCO)CF | 0.6 |

**C13H17F3N3OPS (±1.3 kJ/mol)**

| isomer | relative enthalpy (kJ/mol) |
| --- | --- |
| CP(C)[C@@H]1N[C@@H]2[C@@H](C(F)(F)F)[C@@H]2[C@@]1(S)[C@H](O)c1cncnc1 | 0.0 |
| CP(C)[C@@H]1N[C@@H]2[C@@H](C(F)(F)F)[C@@H]2[C@@]1(S)[C@@H](O)c1cncnc1 | 1.3 |

**C6H9NO4 (±0.9 kJ/mol)**

| isomer | relative enthalpy (kJ/mol) |
| --- | --- |
| O=C(O)[C@@H]1CCC[C@H]1[N+](=O)[O-] | 0.0 |
| O=C(O)[C@@H]1CCC[C@@H]1[N+](=O)[O-] | 2.7 |

**C10H20 (±0.8 kJ/mol)**

| isomer | relative enthalpy (kJ/mol) |
| --- | --- |
| CC(C)C/C=C/CC(C)C | 0.0 |
| CC(C)C/C=C\CC(C)C | 4.5 |

**C14H18O2 (±1.1 kJ/mol)**

| isomer | relative enthalpy (kJ/mol) |
| --- | --- |
| COc1ccc(/C=C(/CCO)C2CC2)cc1 | 0.0 |
| COc1ccc(/C=C(\CCO)C2CC2)cc1 | 3.4 |

**C5H6N2O4 (±0.9 kJ/mol)**

| isomer | relative enthalpy (kJ/mol) |
| --- | --- |
| C[C@@H]1C(=O)NC(=O)[C@H]1[N+](=O)[O-] | 0.0 |
| C[C@@H]1C(=O)NC(=O)[C@@H]1[N+](=O)[O-] | 1.8 |